## Calculated conformers (isolated molecules, atoms numbered as in the SMILES, hydrogens last, ±0.4 kJ/mol)

### C[C@H]1CCCC[C@H]1c1ccccc1

{"conformer": "1", "shape": "C6-C7-C8-C9 -154°; C1 on C2 axial; C8 on C7 equatorial", "relative_energy_kj_per_mol": 0.0}
{"conformer": "2", "shape": "C6-C7-C8-C9 -113°; C1 on C2 equatorial; C8 on C7 axial", "relative_energy_kj_per_mol": 8.2}
{"conformer": "3", "shape": "C6-C7-C8-C9 27°", "relative_energy_kj_per_mol": 21.4}
{"conformer": "4", "shape": "C6-C7-C8-C9 -127°", "relative_energy_kj_per_mol": 23.5}
{"conformer": "5", "shape": "C6-C7-C8-C9 -147°", "relative_energy_kj_per_mol": 27.1}

### C[C@H]1CCCC[C@@H]1c1ccccc1

{"conformer": "1", "shape": "C6-C7-C8-C9 -66°; C1 on C2 equatorial; C8 on C7 equatorial", "relative_energy_kj_per_mol": 0.0}
{"conformer": "2", "shape": "C6-C7-C8-C9 121°", "relative_energy_kj_per_mol": 25.3}
{"conformer": "3", "shape": "C6-C7-C8-C9 -65°", "relative_energy_kj_per_mol": 27.8}
{"conformer": "4", "shape": "C6-C7-C8-C9 -65°", "relative_energy_kj_per_mol": 32.9}

### N#C[C@@H]1C=C[C@H](c2cccs2)C=C1

{"conformer": "1", "shape": "C5-C6-C7-C8 117°", "relative_energy_kj_per_mol": 0.0}
{"conformer": "2", "shape": "C5-C6-C7-C8 -63°", "relative_energy_kj_per_mol": 1.0}

### N#C[C@@H]1C=C[C@@H](c2cccs2)C=C1

{"conformer": "1", "shape": "C5-C6-C7-C8 -118°", "relative_energy_kj_per_mol": 0.0}
{"conformer": "2", "shape": "C5-C6-C7-C8 62°", "relative_energy_kj_per_mol": 2.7}